# Effects of one substituent (calculated, gas phase, 298.15 K, ±0.6 kcal/mol)

## Bond dissociation enthalpy

substituent: molecule, product, bond dissociation enthalpy (kcal/mol)
aminomethyl: CC(CN)OS(C)(=O)=O, CC(CN)O[S](=O)=O + [CH3], 76.8
vinyl: C=CC(C)OS(C)(=O)=O, C=CC(C)O[S](=O)=O + [CH3], 77.0
allyl: C=CCC(C)OS(C)(=O)=O, C=CCC(C)O[S](=O)=O + [CH3], 77.2
trimethylsilyl: CC(OS(C)(=O)=O)[Si](C)(C)C, CC(O[S](=O)=O)[Si](C)(C)C + [CH3], 77.2
ethynyl: C#CC(C)OS(C)(=O)=O, C#CC(C)O[S](=O)=O + [CH3], 77.2
isopropenyl: C=C(C)C(C)OS(C)(=O)=O, C=C(C)C(C)O[S](=O)=O + [CH3], 77.4
4-pyridyl: CC(OS(C)(=O)=O)c1ccncc1, CC(O[S](=O)=O)c1ccncc1 + [CH3], 77.5
dimethylamino: CC(OS(C)(=O)=O)N(C)C, CC(O[S](=O)=O)N(C)C + [CH3], 78.0
tert-butyl: CC(OS(C)(=O)=O)C(C)(C)C, CC(O[S](=O)=O)C(C)(C)C + [CH3], 78.0
ethyl: CCC(C)OS(C)(=O)=O, CCC(C)O[S](=O)=O + [CH3], 78.1
isopropyl: CC(C)C(C)OS(C)(=O)=O, CC(C)C(C)O[S](=O)=O + [CH3], 78.1
cyclobutyl: CC(OS(C)(=O)=O)C1CCC1, CC(O[S](=O)=O)C1CCC1 + [CH3], 78.1
H: CCOS(C)(=O)=O, CCO[S](=O)=O + [CH3], 78.3
formyl: CC(C=O)OS(C)(=O)=O, CC(C=O)O[S](=O)=O + [CH3], 78.4
amino: CC(N)OS(C)(=O)=O, CC(N)O[S](=O)=O + [CH3], 78.5
propargyl: C#CCC(C)OS(C)(=O)=O, C#CCC(C)O[S](=O)=O + [CH3], 78.5
silyl: CC([SiH3])OS(C)(=O)=O, CC([SiH3])O[S](=O)=O + [CH3], 78.6
phenoxy: CC(Oc1ccccc1)OS(C)(=O)=O, CC(Oc1ccccc1)O[S](=O)=O + [CH3], 78.6
4-methylphenyl: Cc1ccc(C(C)OS(C)(=O)=O)cc1, Cc1ccc(C(C)O[S](=O)=O)cc1 + [CH3], 78.6
methylthio: CSC(C)OS(C)(=O)=O, CSC(C)O[S](=O)=O + [CH3], 78.7
4-methoxyphenyl: COc1ccc(C(C)OS(C)(=O)=O)cc1, COc1ccc(C(C)O[S](=O)=O)cc1 + [CH3], 78.7
4-aminophenyl: CC(OS(C)(=O)=O)c1ccc(N)cc1, CC(O[S](=O)=O)c1ccc(N)cc1 + [CH3], 78.7
acetyl: CC(=O)C(C)OS(C)(=O)=O, CC(=O)C(C)O[S](=O)=O + [CH3], 78.7
4-chlorophenyl: CC(OS(C)(=O)=O)c1ccc(Cl)cc1, CC(O[S](=O)=O)c1ccc(Cl)cc1 + [CH3], 78.7
hydroxy: CC(O)OS(C)(=O)=O, CC(O)O[S](=O)=O + [CH3], 78.7
4-(trifluoromethyl)phenyl: CC(OS(C)(=O)=O)c1ccc(C(F)(F)F)cc1, CC(O[S](=O)=O)c1ccc(C(F)(F)F)cc1 + [CH3], 78.8
acetoxy: CC(=O)OC(C)OS(C)(=O)=O, CC(=O)OC(C)O[S](=O)=O + [CH3], 78.8
methoxycarbonyl: COC(=O)C(C)OS(C)(=O)=O, COC(=O)C(C)O[S](=O)=O + [CH3], 78.9
benzyl: CC(Cc1ccccc1)OS(C)(=O)=O, CC(Cc1ccccc1)O[S](=O)=O + [CH3], 78.9
2-furyl: CC(OS(C)(=O)=O)c1ccco1, CC(O[S](=O)=O)c1ccco1 + [CH3], 79.0
methoxy: COC(C)OS(C)(=O)=O, COC(C)O[S](=O)=O + [CH3], 79.0
carboxy: CC(OS(C)(=O)=O)C(=O)O, CC(O[S](=O)=O)C(=O)O + [CH3], 79.0
hydroxymethyl: CC(CO)OS(C)(=O)=O, CC(CO)O[S](=O)=O + [CH3], 79.1
chloromethyl: CC(CCl)OS(C)(=O)=O, CC(CCl)O[S](=O)=O + [CH3], 79.3
trifluoromethoxy: CC(OC(F)(F)F)OS(C)(=O)=O, CC(O[S](=O)=O)OC(F)(F)F + [CH3], 79.3
bromo: CC(Br)OS(C)(=O)=O, CC(Br)O[S](=O)=O + [CH3], 79.4
carbamoyl: CC(OS(C)(=O)=O)C(N)=O, CC(O[S](=O)=O)C(N)=O + [CH3], 79.5
cyanomethyl: CC(CC#N)OS(C)(=O)=O, CC(CC#N)O[S](=O)=O + [CH3], 79.8
methylsulfonyl: CC(OS(C)(=O)=O)S(C)(=O)=O, CC(O[S](=O)=O)S(C)(=O)=O + [CH3], 80.0
2-hydroxyethyl: CC(CCO)OS(C)(=O)=O, CC(CCO)O[S](=O)=O + [CH3], 81.3

## Deprotonation enthalpy

substituent: molecule, product, deprotonation enthalpy (kcal/mol)
nitro: CC(C)(C)CCCC[N+](=O)[O-], CC(C)(C)CCC[CH-][N+](=O)[O-], 355.0
formyl: CC(C)(C)CCCCC=O, CC(C)(C)CCC[CH-]C=O, 362.1
acetyl: CC(=O)CCCCC(C)(C)C, CC(=O)[CH-]CCCC(C)(C)C, 364.4
methylsulfonyl: CC(C)(C)CCCCS(C)(=O)=O, CC(C)(C)CCC[CH-]S(C)(=O)=O, 367.0
carboxy: CC(C)(C)CCCCC(=O)O, CC(C)(C)CCC[CH-]C(=O)O, 368.0
methoxycarbonyl: COC(=O)CCCCC(C)(C)C, COC(=O)[CH-]CCCC(C)(C)C, 370.8
carbamoyl: CC(C)(C)CCCCC(N)=O, CC(C)(C)CCC[CH-]C(N)=O, 372.7
cyano: CC(C)(C)CCCCC#N, CC(C)(C)CCC[CH-]C#N, 373.6

## Proton affinity

substituent: molecule, product, proton affinity (kcal/mol)
trifluoromethyl: CN(C)C(NC(=O)c1ccccc1)C(F)(F)F, CN(C)C(NC(=[OH+])c1ccccc1)C(F)(F)F, 212.6
carboxy: CN(C)C(NC(=O)c1ccccc1)C(=O)O, CN(C)C(NC(=[OH+])c1ccccc1)C(=O)O, 216.0
mercapto: CN(C)C(S)NC(=O)c1ccccc1, CN(C)C(S)NC(=[OH+])c1ccccc1, 217.5
nitro: CN(C)C(NC(=O)c1ccccc1)[N+](=O)[O-], CN(C)C(NC(=[OH+])c1ccccc1)[N+](=O)[O-], 217.8
methylsulfonyl: CN(C)C(NC(=O)c1ccccc1)S(C)(=O)=O, CN(C)C(NC(=[OH+])c1ccccc1)S(C)(=O)=O, 218.5
methylthio: CSC(NC(=O)c1ccccc1)N(C)C, CSC(NC(=[OH+])c1ccccc1)N(C)C, 218.7
cyano: CN(C)C(C#N)NC(=O)c1ccccc1, CN(C)C(C#N)NC(=[OH+])c1ccccc1, 218.8
H: CN(C)CNC(=O)c1ccccc1, CN(C)CNC(=[OH+])c1ccccc1, 219.1
bromo: CN(C)C(Br)NC(=O)c1ccccc1, CN(C)C(Br)NC(=[OH+])c1ccccc1, 220.9
ethyl: CCC(NC(=O)c1ccccc1)N(C)C, CCC(NC(=[OH+])c1ccccc1)N(C)C, 221.0
dimethylamino: CN(C)C(NC(=O)c1ccccc1)N(C)C, CN(C)C(NC(=[OH+])c1ccccc1)N(C)C, 221.0
isopropyl: CC(C)C(NC(=O)c1ccccc1)N(C)C, CC(C)C(NC(=[OH+])c1ccccc1)N(C)C, 221.5
tert-butyl: CN(C)C(NC(=O)c1ccccc1)C(C)(C)C, CN(C)C(NC(=[OH+])c1ccccc1)C(C)(C)C, 221.8
chloro: CN(C)C(Cl)NC(=O)c1ccccc1, CN(C)C(Cl)NC(=[OH+])c1ccccc1, 222.4
carbamoyl: CN(C)C(NC(=O)c1ccccc1)C(N)=O, CN(C)C(NC(=[OH+])c1ccccc1)C(N)=O, 223.2
fluoro: CN(C)C(F)NC(=O)c1ccccc1, CN(C)C(F)NC(=[OH+])c1ccccc1, 223.3
formyl: CN(C)C(C=O)NC(=O)c1ccccc1, CN(C)C(C=O)NC(=[OH+])c1ccccc1, 223.5
methoxy: COC(NC(=O)c1ccccc1)N(C)C, COC(NC(=[OH+])c1ccccc1)N(C)C, 224.0
hydroxymethyl: CN(C)C(CO)NC(=O)c1ccccc1, CN(C)C(CO)NC(=[OH+])c1ccccc1, 224.1
acetyl: CC(=O)C(NC(=O)c1ccccc1)N(C)C, CC(=O)C(NC(=[OH+])c1ccccc1)N(C)C, 225.6
hydroxy: CN(C)C(O)NC(=O)c1ccccc1, CN(C)C(O)NC(=[OH+])c1ccccc1, 225.8
amino: CN(C)C(N)NC(=O)c1ccccc1, CN(C)C(N)NC(=[OH+])c1ccccc1, 227.8
acetoxy: CC(=O)OC(NC(=O)c1ccccc1)N(C)C, CC(=O)OC(NC(=[OH+])c1ccccc1)N(C)C, 228.9
acetamido: CC(=O)NC(NC(=O)c1ccccc1)N(C)C, CC(=O)NC(NC(=[OH+])c1ccccc1)N(C)C, 229.4
methoxycarbonyl: COC(=O)C(NC(=O)c1ccccc1)N(C)C, COC(=O)C(NC(=[OH+])c1ccccc1)N(C)C, 229.8
aminomethyl: CN(C)C(CN)NC(=O)c1ccccc1, CN(C)C(CN)NC(=[OH+])c1ccccc1, 233.1